Calculated geometry (isolated molecules, Å, at the energy minimum)

23
C8H13FO
C -1.218 0.807 2.002
F 1.873 -0.807 0.525
H 0.377 -1.862 -3.070
H 0.578 0.325 -3.796
H -1.359 -1.430 -1.438
H 1.569 -0.963 -2.124
H 0.038 -2.154 -0.648
H 0.197 2.204 2.987
H -0.761 0.781 -0.635
C -1.096 -0.419 1.108
C -0.324 -1.250 -1.141
H -2.084 -0.796 0.841
C 0.104 1.491 2.176
C 1.106 0.336 0.217
H -1.935 1.515 1.573
C 0.509 -1.022 -2.384
C 1.156 1.265 1.388
H 1.595 0.792 -0.644
O 0.075 0.192 -2.992
C -0.305 -0.088 -0.152
H 2.097 1.765 1.575
H -0.578 -1.215 1.649
H -1.614 0.532 2.981

Structure: OCC[C@H]1CCC=C[C@H]1F

23
C8H13FO
C 1.081 1.010 1.961
H -1.295 -0.921 -2.462
C -1.110 0.360 0.070
H 1.618 -1.000 -1.572
F -2.057 -0.672 -0.112
C -1.349 0.932 1.429
C 0.633 -0.528 -1.561
H 0.721 0.408 -2.124
C 1.288 0.792 0.469
H -1.183 -2.469 -0.895
C -0.347 -1.436 -2.289
H 0.066 -1.699 -3.262
C -0.368 1.211 2.288
O -0.569 -2.658 -1.608
H 1.657 1.871 2.303
C 0.286 -0.206 -0.109
H -1.333 1.094 -0.711
H -0.618 1.598 3.268
H 1.175 1.746 -0.055
H 2.302 0.442 0.269
H -2.385 1.098 1.694
H 1.459 0.150 2.524
H 0.330 -1.125 0.483

Structure: OCC[C@H]1CCC=C[C@@H]1F

33
C14H17FO
H 2.184 -0.067 -3.750
H -0.899 -1.393 1.645
C -0.904 -0.390 -0.230
H -1.908 2.033 2.646
H 0.937 3.589 -1.944
H -0.579 2.333 -0.432
C -2.667 0.885 1.018
C -0.379 0.633 2.017
C 1.278 -2.564 0.581
C 0.882 2.511 -1.980
C -2.255 0.262 -0.087
H 0.642 -4.329 1.122
C 1.150 -1.156 1.124
H 1.549 -1.159 2.141
C -0.280 -0.628 1.167
H 0.691 -1.333 -2.226
H -2.905 0.225 -0.953
H -1.060 -1.369 -0.691
C 1.589 0.440 -3.005
C 1.644 1.816 -2.899
H 0.125 0.469 2.971
F 2.453 2.501 -3.727
H 0.894 -2.627 -0.440
H 1.783 -0.490 0.533
C 0.749 -0.256 -2.142
H -3.662 1.315 1.038
H -2.258 0.369 3.036
C -1.835 1.014 2.260
H 2.332 -2.854 0.562
C 0.046 1.795 -1.130
H 0.151 1.451 1.522
C -0.023 0.401 -1.182
O 0.538 -3.430 1.436

Structure: OCC[C@H]1CCC=C[C@H]1c1ccc(F)cc1

33
C14H17FO
C 0.387 -0.486 -2.452
H -2.451 -2.079 0.439
C 0.809 -0.143 1.993
C -0.138 -0.320 -1.029
H -0.823 2.666 1.067
C 2.109 0.714 -0.577
H -2.217 -1.689 -2.329
H 2.268 -0.825 -3.459
H 0.072 -1.243 -0.478
C -0.446 1.878 1.705
C 0.328 0.861 1.150
C -0.747 1.900 3.064
H -1.899 0.730 -1.692
C -1.644 -0.079 -0.998
C 2.658 -0.072 -1.506
H 2.748 1.310 0.064
C -0.256 0.885 3.861
F -0.538 0.894 5.176
C -2.474 -1.303 -1.344
H -3.534 -1.036 -1.364
H 3.737 -0.110 -1.593
C 1.851 -0.907 -2.454
C 0.624 0.821 -0.333
H -1.940 0.262 -0.002
H 0.889 -0.912 4.012
O -2.249 -2.383 -0.448
H 1.422 -0.934 1.581
H 1.937 -1.962 -2.176
H -0.209 -1.219 -2.998
H 0.282 0.470 -2.976
H -1.347 2.685 3.501
H 0.271 1.769 -0.758
C 0.521 -0.141 3.352

Structure: OCC[C@H]1CCC=C[C@@H]1c1ccc(F)cc1

30
C12H16O2
H -2.242 3.411 0.232
H 0.535 -0.826 2.682
H -0.606 -2.859 2.086
H -0.085 1.393 -2.921
H -1.263 3.793 -2.289
O -1.447 1.510 0.042
H 2.021 0.527 -1.570
C 2.601 0.291 -0.680
O 3.189 -0.978 -0.938
C 0.599 -0.744 0.532
H 2.339 0.113 1.436
H 1.292 1.296 0.675
H -1.839 -1.808 2.738
C -0.362 -0.571 -0.662
H 3.372 1.060 -0.582
C -0.170 -0.759 1.850
H -2.200 -1.565 -1.393
C -1.924 -2.055 0.625
C -1.701 2.761 -0.430
H 1.057 -1.730 0.404
C -1.201 2.910 -1.678
H 0.165 -0.891 -1.565
C 1.715 0.294 0.554
H -0.713 0.181 1.961
H -2.807 -2.683 0.636
C -0.761 0.844 -0.932
C -1.148 -1.926 1.901
C -1.582 -1.446 -0.511
C -0.587 1.657 -2.006
H 3.754 -1.200 -0.195

Structure: OCC[C@H]1CCC=C[C@H]1c1ccco1

30
C12H16O2
H -1.246 2.440 2.272
H 0.257 -1.675 -2.381
H -1.939 0.166 1.599
C -0.880 0.394 1.758
C -0.022 -0.545 0.911
C -0.979 1.372 -2.193
C -0.061 -1.964 1.478
O 0.692 2.267 1.757
H -0.496 3.300 -3.264
C -0.216 2.524 -2.575
O 0.964 1.329 -1.104
C 0.967 -2.862 0.804
H -1.514 -0.792 -0.616
H 1.183 2.013 0.972
C 0.945 2.448 -1.886
H -1.961 1.094 -2.534
H 1.971 -2.612 1.161
H 1.423 -3.464 -1.287
H 1.018 -0.206 0.957
C -0.435 -0.601 -0.569
C 0.278 -1.721 -1.299
H -0.990 2.201 0.549
H 0.115 -1.932 2.554
H 0.800 -3.906 1.078
C 0.918 -2.718 -0.687
H -0.664 0.184 2.808
C -0.226 0.684 -1.299
H 1.817 3.073 -1.831
C -0.658 1.886 1.541
H -1.063 -2.377 1.328

Structure: OCC[C@H]1CCC=C[C@@H]1c1ccco1